# Geometry of CC#C[C@@H]1N[C@@H]1C#N, C6H6N2 (calculated, gas phase, Å, at the energy minimum)

Rotational constants (GHz): 3.193, 1.410, 1.052

14
CC#C[C@@H]1N[C@@H]1C#N
N 0.341 -2.569 1.368
C -2.373 1.442 0.613
C -1.046 1.026 0.172
C 0.051 0.678 -0.189
H -2.705 0.828 1.447
H 2.910 -1.241 -0.011
H -3.094 1.343 -0.196
H -2.359 2.481 0.934
N 1.452 -0.897 -1.564
H 0.526 -1.287 -1.706
C 1.010 -1.909 0.693
C 1.345 0.225 -0.619
H 2.094 0.989 -0.776
C 1.849 -1.109 -0.164